**Tautomeric equilibria, calculated (isolated molecules, 298.15 K, ±0.02 eV)**

tautomer A: tautomer B; ΔH (A to B) (eV); ΔG (A to B) (eV)
C=Cc1coc(N)n1: C=Cc1coc(=N)[nH]1; 0.404; 0.372
C=Cc1coc(NC(C)=O)n1: C=Cc1coc(=NC(=C)O)[nH]1; 1.218; 1.235
C=Cc1coc(NC(C)=O)n1: C=Cc1coc(=NC(C)=O)[nH]1; 0.138; 0.139
C=Cc1coc(NC(C)=O)n1: C=Cc1coc(NC(=C)O)n1; 0.829; 0.841
C=Cc1coc(NC(C)=O)n1: C=Cc1coc(N=C(C)O)n1; 0.062; 0.088
C=Cc1coc(O)n1: C=Cc1coc(=O)[nH]1; -0.422; -0.438
C=Cc1nc(C(N)=O)co1: C=Cc1nc(C(=N)O)co1; 0.539; 0.557
CC(=O)Nc1coc(-c2ccccc2)n1: C=C(O)Nc1coc(-c2ccccc2)n1; 1.115; 1.126
CC(=O)Nc1coc(-c2ccccc2)n1: CC(O)=Nc1coc(-c2ccccc2)n1; 0.304; 0.340
CC(=O)Nc1coc(Br)n1: C=C(O)Nc1coc(Br)n1; 1.112; 1.124
CC(=O)Nc1coc(Br)n1: CC(O)=Nc1coc(Br)n1; 0.315; 0.350
CC(=O)Nc1coc(C(C)C)n1: CC(O)=NC1=COC(=C(C)C)N1; 1.561; 1.568
CC(=O)Nc1coc(C(C)C)n1: CC(O)=Nc1coc(C(C)C)n1; 0.284; 0.326
CC(=O)Nc1coc(C(C)C)n1: CC(=O)NC1=COC(=C(C)C)N1; 1.213; 1.175
CC(=O)Nc1coc(C(C)C)n1: C=C(O)Nc1coc(C(C)C)n1; 1.115; 1.127
CC(=O)Nc1coc(C(F)(F)F)n1: C=C(O)Nc1coc(C(F)(F)F)n1; 1.116; 1.129
CC(=O)Nc1coc(C(F)(F)F)n1: CC(O)=Nc1coc(C(F)(F)F)n1; 0.335; 0.371
CC(=O)Nc1coc(C(N)=O)n1: CC(=O)Nc1coc(C(=N)O)n1; 0.535; 0.558
CC(=O)Nc1coc(C(N)=O)n1: C=C(O)Nc1coc(C(N)=O)n1; 1.104; 1.120
CC(=O)Nc1coc(C(N)=O)n1: CC(O)=Nc1coc(C(=N)O)n1; 0.870; 0.932
CC(=O)Nc1coc(C(N)=O)n1: C=C(O)Nc1coc(C(=N)O)n1; 1.647; 1.686
CC(=O)Nc1coc(CN)n1: CC(O)=Nc1coc(CN)n1; 0.305; 0.347
CC(=O)Nc1coc(CN)n1: C=C(O)Nc1coc(CN)n1; 1.110; 1.120
CC(=O)Nc1coc(F)n1: CC(O)=Nc1coc(F)n1; 0.326; 0.361
CC(=O)Nc1coc(F)n1: C=C(O)Nc1coc(F)n1; 1.108; 1.118